Enthalpies of isomers, calculated (isolated molecules, 298.15 K, ±0.015 eV)

C8H16BN7O7S:

| isomer | relative enthalpy (eV) |
| --- | --- |
| NS(=O)(=O)[C@]1(NC(=O)Cn2nnc(NO)n2)CCO[C@@H](B(O)O)C1 | 0.000 |
| NS(=O)(=O)[C@]1(NC(=O)Cn2nnc(NO)n2)CCO[C@H](B(O)O)C1 | 0.025 |

C14H13N5O3S2:

| isomer | relative enthalpy (eV) |
| --- | --- |
| C[C@H](c1nnns1)c1nocc1/C=C\c1ccccc1S(N)(=O)=O | 0.000 |
| C[C@H](c1nnns1)c1nocc1/C=C/c1ccccc1S(N)(=O)=O | 0.077 |